## Computed conformers (gas phase, atoms numbered as in the SMILES, hydrogens last, ±0.4 kJ/mol)

### COCN[C@@H]1CC[C@@H]2[C@@H]3[C@@H](CCN[C@H]3SC)N[C@H]2S1

conformer,shape,ΔE (kJ/mol)
1,C1-O2-C3-N4 -176°; O2-C3-N4-C5 60°; C3-N4-C5-C6 -166°; N13-C14-S15-C16 -65°,0.0
2,C1-O2-C3-N4 178°; O2-C3-N4-C5 -55°; C3-N4-C5-C6 -65°; N13-C14-S15-C16 -62°,3.3
3,C1-O2-C3-N4 -65°; O2-C3-N4-C5 -50°; C3-N4-C5-C6 -67°; N13-C14-S15-C16 -78°,5.8
4,C1-O2-C3-N4 68°; O2-C3-N4-C5 -163°; C3-N4-C5-C6 -161°; N13-C14-S15-C16 -63°,9.7
5,C1-O2-C3-N4 -69°; O2-C3-N4-C5 178°; C3-N4-C5-C6 -74°; N13-C14-S15-C16 -64°,14.7

### COCN[C@@H]1CC[C@@H]2[C@H]3[C@H](CCN[C@@H]3SC)N[C@@H]2S1

conformer,shape,ΔE (kJ/mol)
1,C1-O2-C3-N4 -67°; O2-C3-N4-C5 -51°; C3-N4-C5-C6 -60°; N13-C14-S15-C16 160°,0.0
2,C1-O2-C3-N4 -66°; O2-C3-N4-C5 -52°; C3-N4-C5-C6 -68°; N13-C14-S15-C16 64°; hydrogen bond N17-H···N4 2.27 Å,1.2
3,C1-O2-C3-N4 -67°; O2-C3-N4-C5 -51°; C3-N4-C5-C6 -59°; N13-C14-S15-C16 64°,4.3
4,C1-O2-C3-N4 -66°; O2-C3-N4-C5 -93°; C3-N4-C5-C6 62°; N13-C14-S15-C16 64°,4.8
5,C1-O2-C3-N4 -177°; O2-C3-N4-C5 63°; C3-N4-C5-C6 -156°; N13-C14-S15-C16 79°,11.3